**Enthalpies of homolysis, calculated (isolated molecules, 298.15 K, some bonds left out, from a machine-learned potential, ±0.5 kcal/mol)**

COC(=O)c1cccc(-c2ccccc2)c1N:

bond  radicals formed                        enthalpy of homolysis (kcal/mol)
C-O   [CH3] + Nc1c(C([O])=O)cccc1-c1ccccc1   88.1
C-O   C[O] + Nc1c([C]=O)cccc1-c1ccccc1       99.5
C-C   CO[C]=O + Nc1[c]cccc1-c1ccccc1         111.1
C-C   COC(=O)c1ccc[c]c1N + [c]1ccccc1        118.4
C-N   COC(=O)c1[c]c(-c2ccccc2)ccc1 + [NH2]   107.7
C-H   [CH2]OC(=O)c1cccc(-c2ccccc2)c1N + [H]  99.0
C-H   COC(=O)c1[c]ccc(-c2ccccc2)c1N + [H]    113.0
C-H   COC(=O)c1c[c]cc(-c2ccccc2)c1N + [H]    114.0
C-H   COC(=O)c1cc[c]c(-c2ccccc2)c1N + [H]    112.5
C-H   COC(=O)c1cccc(-c2[c]cccc2)c1N + [H]    112.4
C-H   COC(=O)c1cccc(-c2c[c]ccc2)c1N + [H]    112.6
C-H   COC(=O)c1cccc(-c2cc[c]cc2)c1N + [H]    112.9
N-H   COC(=O)c1cccc(-c2ccccc2)c1[NH] + [H]   96.4

COC(=O)c1cocc1O:

bond  radicals formed            enthalpy of homolysis (kcal/mol)
C-O   [CH3] + [O]C(=O)c1cocc1O   91.8
C-O   C[O] + O=[C]c1cocc1O       102.5
C-C   CO[C]=O + Oc1[c]coc1       120.2
C-O   COC(=O)c1[c]coc1 + [OH]    119.1
C-H   [CH2]OC(=O)c1cocc1O + [H]  99.7
C-H   COC(=O)c1[c]occ1O + [H]    119.9
C-H   COC(=O)c1co[c]c1O + [H]    122.3
O-H   COC(=O)c1cocc1[O] + [H]    89.0

O=[N+]([O-])c1cc(Br)no1:

bond  radicals formed                  enthalpy of homolysis (kcal/mol)
C-Br  O=[N+]([O-])c1c[c]no1 + [Br]     82.9
C-H   O=[N+]([O-])c1[c]c(Br)no1 + [H]  124.4
C-N   O=[N+][O-] + Brc1c[c]on1         68.6

CC(=O)CS(=O)(=O)NCc1ccccc1:

bond  radicals formed                       enthalpy of homolysis (kcal/mol)
C-C   [CH3] + O=[C]CS(=O)(=O)NCc1ccccc1     86.6
C-C   C[C]=O + [CH2]S(=O)(=O)NCc1ccccc1     85.9
C-S   [CH2]C(C)=O + O=[S](=O)NCc1ccccc1     68.8
N-S   CC(=O)C[S](=O)=O + [NH]Cc1ccccc1      78.7
C-N   CC(=O)CS([NH])(=O)=O + [CH2]c1ccccc1  80.4
C-C   [CH2]NS(=O)(=O)CC(C)=O + [c]1ccccc1   99.3
C-H   [CH2]C(=O)CS(=O)(=O)NCc1ccccc1 + [H]  96.5
C-H   CC(=O)[CH]S(=O)(=O)NCc1ccccc1 + [H]   95.9
N-H   CC(=O)CS(=O)(=O)[N]Cc1ccccc1 + [H]    104.8
C-H   CC(=O)CS(=O)(=O)N[CH]c1ccccc1 + [H]   84.7
C-H   CC(=O)CS(=O)(=O)NCc1[c]cccc1 + [H]    113.1
C-H   CC(=O)CS(=O)(=O)NCc1c[c]ccc1 + [H]    112.9
C-H   CC(=O)CS(=O)(=O)NCc1cc[c]cc1 + [H]    112.9

CC(=S)CF:

bond  radicals formed     enthalpy of homolysis (kcal/mol)
C-C   [CH3] + FC[C]=S     84.9
C-C   C[C]=S + [CH2]F     84.5
C-F   [CH2]C(C)=S + [F]   93.2
C-H   [CH2]C(=S)CF + [H]  82.8

CS(=O)(=O)c1cc[nH]c(=O)c1:

bond  radicals formed                      enthalpy of homolysis (kcal/mol)
C-S   [CH3] + O=c1cc([S](=O)=O)cc[nH]1     72.2
C-S   C[S](=O)=O + O=c1c[c]cc[nH]1         78.7
C-H   [CH2]S(=O)(=O)c1cc[nH]c(=O)c1 + [H]  104.5
C-H   CS(=O)(=O)c1[c]c[nH]c(=O)c1 + [H]    118.5
C-H   CS(=O)(=O)c1c[c][nH]c(=O)c1 + [H]    113.5
N-H   CS(=O)(=O)C1=CC(=O)[N]C=C1 + [H]     97.8
C-H   CS(=O)(=O)c1[c]c(=O)[nH]cc1 + [H]    117.2

C#CN(NC)C1(F)CC1:

bond  radicals formed             enthalpy of homolysis (kcal/mol)
C-N   [C]#C + CN[N]C1(F)CC1       96.0
N-N   C#C[N]C1(F)CC1 + C[NH]      47.7
C-N   C#CN([NH])C1(F)CC1 + [CH3]  68.8
C-N   C#C[N]NC + F[C]1CC1         71.6
C-F   C#CN(NC)[C]1CC1 + [F]       118.2
C-H   [C]#CN(NC)C1(F)CC1 + [H]    116.0
N-H   C#CN([N]C)C1(F)CC1 + [H]    82.3
C-H   C#CN(N[CH2])C1(F)CC1 + [H]  95.7
C-H   C#CN(NC)C1(F)[CH]C1 + [H]   110.1

C=CCCC(=O)C(=O)CS(C)(=O)=O:

bond  radicals formed                        enthalpy of homolysis (kcal/mol)
C-C   [CH]=C + [CH2]CC(=O)C(=O)CS(C)(=O)=O   100.7
C-C   [CH2]C=C + [CH2]C(=O)C(=O)CS(C)(=O)=O  68.8
C-C   [CH2]CC=C + CS(=O)(=O)CC(=O)[C]=O      84.9
C-C   C=CCC[C]=O + CS(=O)(=O)C[C]=O          76.0
C-C   C=CCCC(=O)[C]=O + [CH2]S(C)(=O)=O      84.8
C-S   [CH2]C(=O)C(=O)CCC=C + C[S](=O)=O      62.9
C-S   C=CCCC(=O)C(=O)C[S](=O)=O + [CH3]      73.7
C-H   [CH]=CCCC(=O)C(=O)CS(C)(=O)=O + [H]    111.3
C-H   C=[C]CCC(=O)C(=O)CS(C)(=O)=O + [H]     107.9
C-H   C=C[CH]CC(=O)C(=O)CS(C)(=O)=O + [H]    85.6
C-H   C=CC[CH]C(=O)C(=O)CS(C)(=O)=O + [H]    90.6
C-H   C=CCCC(=O)C(=O)[CH]S(C)(=O)=O + [H]    98.9
C-H   [CH2]S(=O)(=O)CC(=O)C(=O)CCC=C + [H]   105.2